## Calculated electron affinities of radicals (isolated molecules, 298.15 K, machine-learned potential, ±0.5 kcal/mol)

| radical | anion | electron affinity (kcal/mol) |
| --- | --- | --- |
| [S]c1cncc(S)c1 | [S-]c1cncc(S)c1 | 64.3 |
| C#Cc1ccncc1[O] | C#Cc1ccncc1[O-] | 64.8 |
| [S]c1cncc(Cl)c1 | [S-]c1cncc(Cl)c1 | 66.7 |
| [C]#Cc1ccncc1O | [C-]#Cc1ccncc1O | 89.3 |